Effects of one substituent (calculated, gas phase, 298.15 K, ±3 kJ/mol):

Bond dissociation enthalpy:

substituent: molecule, product, bond dissociation enthalpy (kJ/mol)
- acetamido: CC(=O)Nc1ccc(F)cc1, CC(=O)Nc1[c]cc(F)cc1 + [H], 473.6
- tert-butyl: CC(C)(C)c1ccc(F)cc1, CC(C)(C)c1[c]cc(F)cc1 + [H], 466.7
- acetyl: CC(=O)c1ccc(F)cc1, CC(=O)c1[c]cc(F)cc1 + [H], 469.2
- trimethylsilyl: C[Si](C)(C)c1ccc(F)cc1, C[Si](C)(C)c1[c]cc(F)cc1 + [H], 465.3
- H: fluorobenzene (Fc1ccccc1), Fc1c[c]ccc1 + [H], 472.6
- cyclobutyl: (4-fluorophenyl)cyclobutane (Fc1ccc(C2CCC2)cc1), Fc1c[c]c(C2CCC2)cc1 + [H], 469.9
- isopropenyl: C=C(C)c1ccc(F)cc1, C=C(C)c1[c]cc(F)cc1 + [H], 468.5
- acetoxy: CC(=O)Oc1ccc(F)cc1, CC(=O)Oc1[c]cc(F)cc1 + [H], 476.5
- methyl: Cc1ccc(F)cc1, Cc1[c]cc(F)cc1 + [H], 471.6
- methylthio: CSc1ccc(F)cc1, CSc1[c]cc(F)cc1 + [H], 468.3
- isopropyl: CC(C)c1ccc(F)cc1, CC(C)c1[c]cc(F)cc1 + [H], 469.6
- 4-fluorophenyl: Fc1ccc(-c2ccc(F)cc2)cc1, Fc1c[c]c(-c2ccc(F)cc2)cc1 + [H], 472.2

- trifluoromethyl: O=C(CC(F)(F)F)OCc1ccccc1, O=C([CH]C(F)(F)F)OCc1ccccc1 + [H], 419.1
- ethynyl: C#CCC(=O)OCc1ccccc1, C#C[CH]C(=O)OCc1ccccc1 + [H], 359.1
- methyl: CCC(=O)OCc1ccccc1, C[CH]C(=O)OCc1ccccc1 + [H], 391.9
- methoxy: COCC(=O)OCc1ccccc1, CO[CH]C(=O)OCc1ccccc1 + [H], 368.3
- cyclopropyl: O=C(CC1CC1)OCc1ccccc1, O=C([CH]C1CC1)OCc1ccccc1 + [H], 377.9
- bromo: O=C(CBr)OCc1ccccc1, O=C([CH]Br)OCc1ccccc1 + [H], 389.4
- formyl: O=CCC(=O)OCc1ccccc1, O=C[CH]C(=O)OCc1ccccc1 + [H], 380.1
- methylthio: CSCC(=O)OCc1ccccc1, CS[CH]C(=O)OCc1ccccc1 + [H], 362.4
- diazomethyl: [N-]=[N+]=CCC(=O)OCc1ccccc1, [N-]=[N+]=C[CH]C(=O)OCc1ccccc1 + [H], 318.2
- aminomethyl: NCCC(=O)OCc1ccccc1, NC[CH]C(=O)OCc1ccccc1 + [H], 399.6
- acetamido: CC(=O)NCC(=O)OCc1ccccc1, CC(=O)N[CH]C(=O)OCc1ccccc1 + [H], 354.9
- sulfooxy: O=C(COS(=O)(=O)O)OCc1ccccc1, O=C([CH]OS(=O)(=O)O)OCc1ccccc1 + [H], 393.4

Hydrolysis of the C(=O)-N bond with O:

substituent: molecule, product, reaction enthalpy (kJ/mol)
- aminomethyl: NCC(N)C(=O)NC[N+](=O)[O-], NCC(N)C(=O)O + NC[N+](=O)[O-], 29.1
- ethynyl: C#CC(N)C(=O)NC[N+](=O)[O-], C#CC(N)C(=O)O + NC[N+](=O)[O-], 28.8
- methoxy: COC(N)C(=O)NC[N+](=O)[O-], COC(N)C(=O)O + NC[N+](=O)[O-], 32.4
- formyl: NC(C=O)C(=O)NC[N+](=O)[O-], NC(C=O)C(=O)O + NC[N+](=O)[O-], 27.4
- benzyl: NC(Cc1ccccc1)C(=O)NC[N+](=O)[O-], NC(Cc1ccccc1)C(=O)O + NC[N+](=O)[O-], 28.4
- tert-butyl: CC(C)(C)C(N)C(=O)NC[N+](=O)[O-], CC(C)(C)C(N)C(=O)O + NC[N+](=O)[O-], 27.0
- methylsulfonyl: CS(=O)(=O)C(N)C(=O)NC[N+](=O)[O-], CS(=O)(=O)C(N)C(=O)O + NC[N+](=O)[O-], 40.9
- chloro: NC(Cl)C(=O)NC[N+](=O)[O-], NC(Cl)C(=O)O + NC[N+](=O)[O-], 19.5
- dimethylamino: CN(C)C(N)C(=O)NC[N+](=O)[O-], CN(C)C(N)C(=O)O + NC[N+](=O)[O-], 34.9
- hydroxy: NC(O)C(=O)NC[N+](=O)[O-], NC(O)C(=O)O + NC[N+](=O)[O-], 32.3
- H: NCC(=O)NC[N+](=O)[O-], NCC(=O)O + NC[N+](=O)[O-], 25.0
- fluoro: NC(F)C(=O)NC[N+](=O)[O-], NC(F)C(=O)O + NC[N+](=O)[O-], 21.9